Vibrations of CP(C)N(O)c1ccccc1, C8H12NOP, computed (isolated molecules, harmonic)

Frequencies (harmonic, cm-1): 36, 54, 118, 170, 198, 203, 215, 235, 291, 304, 308, 382, 414, 470, 488, 538, 624, 673, 696, 706, 728, 767, 831, 846, 868, 890, 915, 921, 967, 984, 987, 998, 1014, 1050, 1107, 1171, 1193, 1256, 1309, 1323, 1327, 1354, 1358, 1458, 1469, 1472, 1485, 1487, 1526, 1632, 1647, 3036, 3039, 3124, 3128, 3136, 3138, 3182, 3189, 3204, 3211, 3235, 3806
Zero-point energy: 5.077 eV
Entropy at 298.15 K (vibrations below 60 cm^-1 counted as 60): 445.0 J/(mol K)
Rotational constants (GHz): 2.114, 0.590, 0.543